**Calculated conformers (isolated molecules, atoms numbered as in the SMILES, hydrogens last, machine-learned potential, ±0.4 kJ/mol)**

**C=C(C)[C@H]1C=C1OC**

| conformer | shape | ΔE (kJ/mol) |
| --- | --- | --- |
| 1 | C1-C2-C4-C5 0°; C5-C6-O7-C8 1° | 0.00 |
| 2 | C1-C2-C4-C5 -70°; C5-C6-O7-C8 -1° | 1.81 |

**C=C(C)[C@H]1C=C1Oc1ccccc1**

| conformer | shape | ΔE (kJ/mol) |
| --- | --- | --- |
| 1 | C1-C2-C4-C5 147°; C5-C6-O7-C8 -178°; C6-O7-C8-C9 40° | 0.00 |
| 2 | C1-C2-C4-C5 -1°; C5-C6-O7-C8 1°; C6-O7-C8-C9 -173° | 4.15 |
| 3 | C1-C2-C4-C5 -4°; C5-C6-O7-C8 -3°; C6-O7-C8-C9 -16° | 4.26 |
| 4 | C1-C2-C4-C5 2°; C5-C6-O7-C8 -173°; C6-O7-C8-C9 40° | 5.14 |
| 5 | C1-C2-C4-C5 -60°; C5-C6-O7-C8 1°; C6-O7-C8-C9 -172° | 5.65 |

**C=C(C)[C@H]1C=C1c1ccc(F)cc1**

| conformer | shape | ΔE (kJ/mol) |
| --- | --- | --- |
| 1 | C1-C2-C4-C5 -43°; C5-C6-C7-C8 -9° | 0.00 |
| 2 | C1-C2-C4-C5 -29°; C5-C6-C7-C8 173° | 0.06 |

**C=C(C)[C@H]1C=C1c1cccs1**

| conformer | shape | ΔE (kJ/mol) |
| --- | --- | --- |
| 1 | C1-C2-C4-C5 -42°; C5-C6-C7-C8 173° | 0.00 |
| 2 | C1-C2-C4-C5 -14°; C5-C6-C7-C8 177° | 0.11 |
| 3 | C1-C2-C4-C5 -8°; C5-C6-C7-C8 -6° | 2.40 |

**C=CC1=C[C@H]1C=C**

| conformer | shape | ΔE (kJ/mol) |
| --- | --- | --- |
| 1 | C1-C2-C3-C4 -177°; C4-C5-C6-C7 -150° | 0.00 |
| 2 | C1-C2-C3-C4 3°; C4-C5-C6-C7 -151° | 9.69 |

**C=CC1=C[C@H]1CC(C)=O**

| conformer | shape | ΔE (kJ/mol) |
| --- | --- | --- |
| 1 | C1-C2-C3-C4 177°; C4-C5-C6-C7 151°; C5-C6-C7-C8 -177° | 0.00 |
| 2 | C1-C2-C3-C4 180°; C4-C5-C6-C7 -87°; C5-C6-C7-C8 86° | 5.28 |
| 3 | C1-C2-C3-C4 179°; C4-C5-C6-C7 -85°; C5-C6-C7-C8 175° | 5.28 |
| 4 | C1-C2-C3-C4 -174°; C4-C5-C6-C7 149°; C5-C6-C7-C8 60° | 6.06 |